Computed bonds broken and formed (gas phase, 298.15 K, bond dissociation enthalpies in kcal/mol, from a machine-learned potential, ±0.6 kcal/mol)

CCC(=O)c1cccc(N(C)C)c1 + hydrogen chloride, Cl -> chloromethane, CCl + CC(=O)c1cccc(N(C)C)c1; broken C-C in CCC(=O)c1cccc(N(C)C)c1 84.6, Cl-H in hydrogen chloride, Cl 103.0; formed C-Cl in chloromethane, CCl 83.6, C-H in CC(=O)c1cccc(N(C)C)c1 96.5; ΔH 187.6 - 180.1 = 7.5 kcal/mol